Tautomeric equilibria, computed (isolated molecules, 298.15 K, machine-learned potential, ±2 kJ/mol)

| tautomer A | tautomer B | ΔH (A to B) (kJ/mol) | ΔG (A to B) (kJ/mol) | B at equilibrium (%) |
| --- | --- | --- | --- | --- |
| N=C(O)c1cc(CO)cc(Cl)n1 | NC(=O)c1cc(CO)cc(Cl)n1 | -50 | -52 | >99 |